Calculated electron affinities of radicals (gas phase, 298.15 K, ±0.6 kcal/mol)

radical	anion	electron affinity (kcal/mol)
CC(C)c1cccc2ccc(C[O])cc12	CC(C)c1cccc2ccc(C[O-])cc12	53.0
CC(C)c1cccc2ccc([NH])cc12	CC(C)c1cccc2ccc([NH-])cc12	43.4
CC(C)c1cccc2ccc([O])cc12	CC(C)c1cccc2ccc([O-])cc12	55.4
CC(C)c1cccc2ccc([S])cc12	CC(C)c1cccc2ccc([S-])cc12	57.5